Conformers (computed, isolated molecules, atoms numbered as in the SMILES, hydrogens last, from a machine-learned potential, ±0.4 kJ/mol)

COC(=O)[C@H]1CCCNCC1:

conformer	shape	energy above the lowest (kJ/mol)
1	C1-O2-C3-O4 -1°; O2-C3-C5-C6 154°	0.00
2	C1-O2-C3-O4 0°; O2-C3-C5-C6 174°	1.36
3	C1-O2-C3-O4 0°; O2-C3-C5-C6 45°	1.79
4	C1-O2-C3-O4 0°; O2-C3-C5-C6 -64°	3.45

COC(=O)[C@H]1CCCO[C@H](F)[C@H](CCO)[C@@H]1C#N:

conformer	shape	energy above the lowest (kJ/mol)
1	C1-O2-C3-O4 0°; O2-C3-C5-C6 87°; C10-C12-C13-C14 175°; C12-C13-C14-O15 -53°; C13-C14-O15-H35 -180°	0.00
2	C1-O2-C3-O4 5°; O2-C3-C5-C6 -70°; C10-C12-C13-C14 54°; C12-C13-C14-O15 55°; C13-C14-O15-H35 -85°	3.51
3	C1-O2-C3-O4 -7°; O2-C3-C5-C6 140°; C10-C12-C13-C14 65°; C12-C13-C14-O15 59°; C13-C14-O15-H35 -166°	6.07
4	C1-O2-C3-O4 0°; O2-C3-C5-C6 89°; C10-C12-C13-C14 66°; C12-C13-C14-O15 -84°; C13-C14-O15-H35 68°	6.23